## Conformers, calculated (isolated molecules, atoms numbered as in the SMILES, hydrogens last, ±0.1 kcal/mol)

### CO[C@@]1([C@@H](C)CN)C[C@@H](CN)[C@@H]1[P@](C)CNN

conformer: shape | energy above the lowest (kcal/mol)
1: C1-O2-C3-C4 66°; O2-C3-C4-C5 44°; C3-C4-C6-N7 162°; C4-C6-N7-H27 53°; C8-C9-C10-N11 70°; hydrogen bond N16-H···N11 2.25 Å | 0.00
2: C1-O2-C3-C4 173°; O2-C3-C4-C5 -56°; C3-C4-C6-N7 -74°; C4-C6-N7-H27 -67°; C8-C9-C10-N11 174°; hydrogen bond N7-H···O2 2.24 Å | 2.07
3: C1-O2-C3-C4 -60°; O2-C3-C4-C5 -179°; C3-C4-C6-N7 -106°; C4-C6-N7-H27 53°; C8-C9-C10-N11 64°; hydrogen bond N16-H···N11 2.17 Å | 2.25
4: C1-O2-C3-C4 168°; O2-C3-C4-C5 -51°; C3-C4-C6-N7 -66°; C4-C6-N7-H27 -71°; C8-C9-C10-N11 -171°; hydrogen bond N7-H···O2 2.27 Å | 2.53
5: C1-O2-C3-C4 -67°; O2-C3-C4-C5 179°; C3-C4-C6-N7 66°; C4-C6-N7-H27 175°; C8-C9-C10-N11 -65°; hydrogen bond N7-H···O2 2.20 Å | 2.83

### COC(=O)c1nc(N)cc(C#N)n1

1: C1-O2-C3-O4 0°; O2-C3-C5-N6 -179°; N6-C7-N8-H17 -167° | 0.00
2: C1-O2-C3-O4 0°; O2-C3-C5-N6 0°; N6-C7-N8-H17 11° | 0.59
3: C1-O2-C3-O4 -176°; O2-C3-C5-N6 -116°; N6-C7-N8-H17 -168° | 6.15

### C=C(O)/C=C/c1ccncc1

1: C1-C2-O3-H14 0°; C1-C2-C4-C5 180°; C4-C5-C6-C7 -4° | 0.00
2: C1-C2-O3-H14 -164°; C1-C2-C4-C5 -173°; C4-C5-C6-C7 -2° | 2.06
3: C1-C2-O3-H14 2°; C1-C2-C4-C5 28°; C4-C5-C6-C7 -175° | 3.04
4: C1-C2-O3-H14 -164°; C1-C2-C4-C5 38°; C4-C5-C6-C7 -165° | 4.48